Computed isomers (isolated molecules, 298.15 K, machine-learned potential, ±1.2 kJ/mol)

**C11H16O3S**

isomer,relative enthalpy (kJ/mol)
COc1ccc(C[C@H](CO)[S@](C)=O)cc1,0
COc1ccc(C[C@H](CO)[S@@](C)=O)cc1,5

**C15H20O5S2**

isomer,relative enthalpy (kJ/mol)
CS(=O)(=O)[C@]1(C(=O)O)CCC[C@H]1CS[C@@H]1CCc2occc21,0
CS(=O)(=O)[C@]1(C(=O)O)CCC[C@@H]1CS[C@@H]1CCc2occc21,1
CS(=O)(=O)[C@]1(C(=O)O)CCC[C@H]1CS[C@H]1CCc2occc21,3
CS(=O)(=O)[C@]1(C(=O)O)CCC[C@@H]1CS[C@H]1CCc2occc21,12